Reaction thermochemistry, computed (isolated molecules, 298.15 K, machine-learned potential, ±0.8 kcal/mol)

reaction: heat of reaction (kcal/mol), Gibbs energy of reaction (kcal/mol)
Fc1ccc(-c2cccc(C[SiH3])c2)cc1 + nitric acid (O[N+](=O)[O-]) → O=[N+]([O-])c1cc(-c2cccc(C[SiH3])c2)ccc1F + water (O): -23.4, -21.7
Fc1ccc(-c2cccc(C[SiH3])c2)cc1 + chlorine (ClCl) → Fc1ccc(-c2cccc(C([SiH3])Cl)c2)cc1 + hydrogen chloride (Cl): -26.4, -25.6
Fc1ccc(-c2cccc(C[SiH3])c2)cc1 + methane (C) → C[SiH3] + Cc1cccc(-c2ccc(F)cc2)c1: 1.4, -0.7
Fc1ccc(-c2cccc(C[SiH3])c2)cc1 + chlorine (ClCl) → Fc1ccc(-c2cc(Cl)cc(C[SiH3])c2)cc1 + hydrogen chloride (Cl): -29.6, -29.0
Fc1ccc(-c2cccc(C[SiH3])c2)cc1 + chlorine (ClCl) → Fc1ccc(-c2cccc(C[SiH3])c2Cl)cc1 + hydrogen chloride (Cl): -28.0, -27.2
Fc1ccc(-c2cccc(C[SiH3])c2)cc1 + nitric acid (O[N+](=O)[O-]) → O=[N+]([O-])c1ccc(C[SiH3])cc1-c1ccc(F)cc1 + water (O): -26.3, -24.9
Fc1cccc(CCCl)c1 + nitric acid (O[N+](=O)[O-]) → O=[N+]([O-])c1ccc(CCCl)cc1F + water (O): -23.0, -21.2
Fc1cccc(CCCl)c1 + chlorine (ClCl) → Fc1cccc(C(Cl)CCl)c1 + hydrogen chloride (Cl): -28.3, -27.3
Fc1cccc(CCCl)c1 + chlorine (ClCl) → Fc1cc(Cl)cc(CCCl)c1 + hydrogen chloride (Cl): -28.5, -28.0
Fc1cccc(CCCl)c1 + methane (C) → chloroethane (CCCl) + Cc1cccc(F)c1: 2.4, -0.1
Fc1cccc(CCCl)c1 + chlorine (ClCl) → Fc1ccc(Cl)c(CCCl)c1 + hydrogen chloride (Cl): -29.0, -28.0
Fc1cccc(CCCl)c1 + chlorine (ClCl) → Fc1cccc(CC(Cl)Cl)c1 + hydrogen chloride (Cl): -27.0, -26.0
Fc1cccc(CCCl)c1 → C=Cc1cccc(F)c1 + hydrogen chloride (Cl): 12.9, 2.5
Fc1cccc(CCCl)c1 + nitric acid (O[N+](=O)[O-]) → O=[N+]([O-])c1ccc(F)cc1CCCl + water (O): -27.8, -25.6
Fc1cccc(CCc2ccccc2)c1 + chlorine (ClCl) → Fc1cccc(CCc2ccccc2Cl)c1 + hydrogen chloride (Cl): -30.3, -29.4
Fc1cccc(CCc2ccccc2)c1 + nitric acid (O[N+](=O)[O-]) → O=[N+]([O-])c1cccc(CCc2cccc(F)c2)c1 + water (O): -30.9, -29.2
Fc1cccc(CCc2ccccc2)c1 + chlorine (ClCl) → Fc1cccc(CC(Cl)c2ccccc2)c1 + hydrogen chloride (Cl): -29.9, -29.3
Fc1cccc(CCc2ccccc2)c1 + methane (C) → CCc1cccc(F)c1 + toluene (Cc1ccccc1): 3.8, 0.1
Fc1cccc(CCc2ccccc2)c1 + nitric acid (O[N+](=O)[O-]) → O=[N+]([O-])c1c(F)cccc1CCc1ccccc1 + water (O): -23.5, -21.9
Fc1cccc(CCc2ccccc2)c1 + chlorine (ClCl) → Fc1cc(Cl)cc(CCc2ccccc2)c1 + hydrogen chloride (Cl): -29.1, -28.3
Fc1cccc(CCc2ccccc2)c1 + methane (C) → ethylbenzene (CCc1ccccc1) + Cc1cccc(F)c1: 3.8, 0.0
Fc1cccc(CCc2ccccc2)c1 + chlorine (ClCl) → Fc1cccc(C(Cl)Cc2ccccc2)c1 + hydrogen chloride (Cl): -29.8, -29.2
N#CCCc1cccc(-c2ccccc2)c1 + methane (C) → hydrogen cyanide (C#N) + CCCc1cccc(-c2ccccc2)c1: 10.4, 9.8
N#CCCc1cccc(-c2ccccc2)c1 + chlorine (ClCl) → N#CC(Cl)Cc1cccc(-c2ccccc2)c1 + hydrogen chloride (Cl): -24.3, -23.6
N#CCCc1cccc(-c2ccccc2)c1 + water (O) → NC(=O)CCc1cccc(-c2ccccc2)c1: -17.6, -6.2
N#CCCc1cccc(-c2ccccc2)c1 + methane (C) → CCC#N + Cc1cccc(-c2ccccc2)c1: 3.3, 0.0
N#CCCc1cccc(-c2ccccc2)c1 + nitric acid (O[N+](=O)[O-]) → N#CCCc1cc(-c2ccccc2)cc([N+](=O)[O-])c1 + water (O): -30.6, -29.0
N#CCCc1cccc(-c2ccccc2)c1 + chlorine (ClCl) → N#CCCc1cccc(-c2ccccc2Cl)c1 + hydrogen chloride (Cl): -27.9, -27.2
N#CCCc1cccc(-c2ccccc2)c1 + chlorine (ClCl) → N#CCCc1cccc(-c2ccccc2)c1Cl + hydrogen chloride (Cl): -27.5, -26.9
N#CCCc1cccc(-c2ccccc2)c1 + chlorine (ClCl) → N#CCC(Cl)c1cccc(-c2ccccc2)c1 + hydrogen chloride (Cl): -27.8, -27.1
N#CCCc1cccc(C(=O)O)c1 + nitric acid (O[N+](=O)[O-]) → N#CCCc1cc(C(=O)O)cc([N+](=O)[O-])c1 + water (O): -28.4, -26.9
N#CCCc1cccc(C(=O)O)c1 + methane (C) → Cc1cccc(CCC#N)c1 + formic acid (O=CO): 9.9, 7.0
N#CCCc1cccc(C(=O)O)c1 + chlorine (ClCl) → N#CC(Cl)Cc1cccc(C(=O)O)c1 + hydrogen chloride (Cl): -24.0, -23.4
N#CCCc1cccc(C(=O)O)c1 + methylamine (CN) → CNC(=O)c1cccc(CCC#N)c1 + water (O): -5.9, -5.2
N#CCCc1cccc(C(=O)O)c1 + chlorine (ClCl) → N#CCCc1cc(Cl)cc(C(=O)O)c1 + hydrogen chloride (Cl): -28.4, -27.8
N#CCCc1cccc(C(=O)O)c1 → N#CCCc1ccccc1 + carbon dioxide (O=C=O): -3.9, -15.2
N#CCCc1cccc(C(=O)O)c1 + nitric acid (O[N+](=O)[O-]) → N#CCCc1ccc([N+](=O)[O-])c(C(=O)O)c1 + water (O): -22.2, -20.6
N#CCCc1cccc(C(=O)O)c1 + methane (C) → hydrogen cyanide (C#N) + CCCc1cccc(C(=O)O)c1: 9.6, 8.7
N#CCCc1cccc(Cl)c1 + water (O) → NC(=O)CCc1cccc(Cl)c1: -18.2, -7.0
N#CCCc1cccc(Cl)c1 + nitric acid (O[N+](=O)[O-]) → N#CCCc1cc(Cl)cc([N+](=O)[O-])c1 + water (O): -28.6, -27.1
N#CCCc1cccc(Cl)c1 + chlorine (ClCl) → N#CCCc1cc(Cl)cc(Cl)c1 + hydrogen chloride (Cl): -28.4, -27.8
N#CCCc1cccc(Cl)c1 + methane (C) → CCC#N + Cc1cccc(Cl)c1: 2.2, -0.8
N#CCCc1cccc(Cl)c1 + methane (C) → acetonitrile (CC#N) + CCc1cccc(Cl)c1: 1.6, -0.1
N#CCCc1cccc(Cl)c1 + nitric acid (O[N+](=O)[O-]) → N#CCCc1ccc([N+](=O)[O-])c(Cl)c1 + water (O): -22.9, -21.5
N#CCCc1cccc(Cl)c1 + chlorine (ClCl) → N#CCC(Cl)c1cccc(Cl)c1 + hydrogen chloride (Cl): -27.6, -26.9
N#CCCc1cccc(Cl)c1 + chlorine (ClCl) → N#CC(Cl)Cc1cccc(Cl)c1 + hydrogen chloride (Cl): -24.1, -23.5
N#CCCc1cccc([N+](=O)[O-])c1 + chlorine (ClCl) → N#CCC(Cl)c1cccc([N+](=O)[O-])c1 + hydrogen chloride (Cl): -27.0, -26.4
N#CCCc1cccc([N+](=O)[O-])c1 + nitric acid (O[N+](=O)[O-]) → N#CCCc1ccc([N+](=O)[O-])c([N+](=O)[O-])c1 + water (O): -18.7, -17.2
N#CCCc1cccc([N+](=O)[O-])c1 + water (O) → NC(=O)CCc1cccc([N+](=O)[O-])c1: -18.8, -7.6
N#CCCc1cccc([N+](=O)[O-])c1 + nitric acid (O[N+](=O)[O-]) → N#CCCc1cc([N+](=O)[O-])ccc1[N+](=O)[O-] + water (O): -25.5, -23.8
N#CCCc1cccc([N+](=O)[O-])c1 + chlorine (ClCl) → N#CCCc1cccc([N+](=O)[O-])c1Cl + hydrogen chloride (Cl): -22.6, -22.0
N#CCCc1cccc([N+](=O)[O-])c1 + 3 hydrogen ([H][H]) → N#CCCc1cccc(N)c1 + 2 water (O): -110.2, -107.1
N#CCCc1cccc([N+](=O)[O-])c1 + chlorine (ClCl) → N#CC(Cl)Cc1cccc([N+](=O)[O-])c1 + hydrogen chloride (Cl): -23.7, -23.1
N#CCCc1cccc([N+](=O)[O-])c1 + chlorine (ClCl) → N#CCCc1cc(Cl)cc([N+](=O)[O-])c1 + hydrogen chloride (Cl): -27.6, -27.0
N#CCc1cccc(C=[N+]=[N-])c1 + chlorine (ClCl) → N#CC(Cl)c1cccc(C=[N+]=[N-])c1 + hydrogen chloride (Cl): -23.8, -23.1
N#CCc1cccc(C=[N+]=[N-])c1 + chlorine (ClCl) → N#CCc1cccc(C=[N+]=[N-])c1Cl + hydrogen chloride (Cl): -30.3, -29.3
N#CCc1cccc(C=[N+]=[N-])c1 + water (O) → [N-]=[N+]=Cc1cccc(CC(N)=O)c1: -19.3, -8.1
N#CCc1cccc(C=[N+]=[N-])c1 + water (O) → N#CCc1cccc(CO)c1 + nitrogen (N#N): -52.6, -52.1
N#CCc1cccc(C=[N+]=[N-])c1 + nitric acid (O[N+](=O)[O-]) → N#CCc1cc(C=[N+]=[N-])ccc1[N+](=O)[O-] + water (O): -29.4, -27.5
N#CCc1cccc(C=[N+]=[N-])c1 + nitric acid (O[N+](=O)[O-]) → N#CCc1cc(C=[N+]=[N-])cc([N+](=O)[O-])c1 + water (O): -30.3, -28.8
N#CCc1cccc(C=[N+]=[N-])c1 + methane (C) → hydrogen cyanide (C#N) + CCc1cccc(C=[N+]=[N-])c1: 7.8, 7.3
N#CCc1cccc(C=[N+]=[N-])c1 + methane (C) → acetonitrile (CC#N) + Cc1cccc(C=[N+]=[N-])c1: -0.3, -2.1
N#CCc1cccc(CCC(=O)O)c1 + chlorine (ClCl) → N#CCc1ccc(Cl)c(CCC(=O)O)c1 + hydrogen chloride (Cl): -30.7, -30.0
N#CCc1cccc(CCC(=O)O)c1 + chlorine (ClCl) → N#CCc1cccc(C(Cl)CC(=O)O)c1 + hydrogen chloride (Cl): -28.3, -27.7
N#CCc1cccc(CCC(=O)O)c1 + methane (C) → propionic acid (CCC(=O)O) + Cc1cccc(CC#N)c1: 2.9, -0.9
N#CCc1cccc(CCC(=O)O)c1 → CCc1cccc(CC#N)c1 + carbon dioxide (O=C=O): -6.6, -17.9
N#CCc1cccc(CCC(=O)O)c1 + methylamine (CN) → CNC(=O)CCc1cccc(CC#N)c1 + water (O): -7.8, -7.3
N#CCc1cccc(CCC(=O)O)c1 + chlorine (ClCl) → N#CCc1cccc(CCC(=O)O)c1Cl + hydrogen chloride (Cl): -30.8, -29.9
N#CCc1cccc(CCC(=O)O)c1 + nitric acid (O[N+](=O)[O-]) → N#CCc1cc(CCC(=O)O)cc([N+](=O)[O-])c1 + water (O): -30.3, -28.7
N#CCc1cccc(CCC(=O)O)c1 + chlorine (ClCl) → N#CCc1cccc(CC(Cl)C(=O)O)c1 + hydrogen chloride (Cl): -26.1, -25.4
N#CCc1cccc(CS)c1 + chlorine (ClCl) → N#CCc1cccc(C(S)Cl)c1 + hydrogen chloride (Cl): -27.2, -26.3
N#CCc1cccc(CS)c1 + chlorine (ClCl) → N#CCc1ccc(Cl)c(CS)c1 + hydrogen chloride (Cl): -29.5, -28.7
N#CCc1cccc(CS)c1 + nitric acid (O[N+](=O)[O-]) → N#CCc1cc(CS)cc([N+](=O)[O-])c1 + water (O): -29.4, -27.9
N#CCc1cccc(CS)c1 + chlorine (ClCl) → N#CCc1cccc(CS)c1Cl + hydrogen chloride (Cl): -30.0, -28.9
N#CCc1cccc(CS)c1 + methane (C) → acetonitrile (CC#N) + Cc1cccc(CS)c1: 0.5, -1.5
N#CCc1cccc(CS)c1 + chlorine (ClCl) → N#CC(Cl)c1cccc(CS)c1 + hydrogen chloride (Cl): -23.1, -22.3
N#CCc1cccc(CS)c1 + methane (C) → hydrogen cyanide (C#N) + CCc1cccc(CS)c1: 8.5, 7.9
N#CCc1cccc(CS)c1 + water (O) → NC(=O)Cc1cccc(CS)c1: -18.8, -7.6
N#Cc1cccc(CBr)c1 + ammonia (N) → N#Cc1cccc(CN)c1 + hydrogen bromide (Br): 4.3, 4.8
N#Cc1cccc(CBr)c1 + water (O) → NC(=O)c1cccc(CBr)c1: -18.1, -6.6
N#Cc1cccc(CBr)c1 + chlorine (ClCl) → N#Cc1cc(Cl)cc(CBr)c1 + hydrogen chloride (Cl): -27.9, -27.3
N#Cc1cccc(CBr)c1 + methane (C) → bromomethane (CBr) + Cc1cccc(C#N)c1: 2.4, 0.5
N#Cc1cccc(CBr)c1 + chlorine (ClCl) → N#Cc1cccc(C(Cl)Br)c1 + hydrogen chloride (Cl): -24.7, -23.9
N#Cc1cccc(CBr)c1 + hydrogen chloride (Cl) → N#Cc1cccc(CCl)c1 + hydrogen bromide (Br): 2.8, 2.6
N#Cc1cccc(CBr)c1 + chlorine (ClCl) → N#Cc1cccc(CBr)c1Cl + hydrogen chloride (Cl): -27.2, -26.4
N#Cc1cccc(CBr)c1 + nitric acid (O[N+](=O)[O-]) → N#Cc1cc(CBr)ccc1[N+](=O)[O-] + water (O): -23.0, -21.4
N#Cc1cccc(Cc2ccc(F)cc2)c1 + methane (C) → Cc1ccc(F)cc1 + Cc1cccc(C#N)c1: 2.3, -1.7
N#Cc1cccc(Cc2ccc(F)cc2)c1 + chlorine (ClCl) → N#Cc1cccc(Cc2ccc(F)c(Cl)c2)c1 + hydrogen chloride (Cl): -26.5, -25.7
N#Cc1cccc(Cc2ccc(F)cc2)c1 + nitric acid (O[N+](=O)[O-]) → N#Cc1cc(Cc2ccc(F)cc2)cc([N+](=O)[O-])c1 + water (O): -27.9, -26.3
N#Cc1cccc(Cc2ccc(F)cc2)c1 + chlorine (ClCl) → N#Cc1cccc(C(Cl)c2ccc(F)cc2)c1 + hydrogen chloride (Cl): -27.2, -26.5
N#Cc1cccc(Cc2ccc(F)cc2)c1 + chlorine (ClCl) → N#Cc1ccc(Cl)c(Cc2ccc(F)cc2)c1 + hydrogen chloride (Cl): -29.3, -28.7
N#Cc1cccc(Cc2ccc(F)cc2)c1 + methane (C) → hydrogen cyanide (C#N) + Cc1cccc(Cc2ccc(F)cc2)c1: 9.0, 7.8
N#Cc1cccc(Cc2ccc(F)cc2)c1 + water (O) → NC(=O)c1cccc(Cc2ccc(F)cc2)c1: -17.7, -6.2
N#Cc1cccc(Cc2ccc(F)cc2)c1 + nitric acid (O[N+](=O)[O-]) → N#Cc1cccc(Cc2ccc(F)cc2[N+](=O)[O-])c1 + water (O): -27.1, -25.0